**Bond dissociation enthalpy by substituent, calculated (isolated molecules, 298.15 K, ±2 kJ/mol)**

substituent	molecule	product	bond dissociation enthalpy (kJ/mol)
tert-butyl	CC(C)(C)C(CN)CCc1ccccc1	[CH2]C(CCc1ccccc1)C(C)(C)C + [NH2]	347.5
H	NCCCCc1ccccc1	[NH2] + [CH2]CCCc1ccccc1	356.4
propargyl	C#CCC(CN)CCc1ccccc1	C#CCC([CH2])CCc1ccccc1 + [NH2]	358.9
hydroxymethyl	NCC(CO)CCc1ccccc1	[NH2] + [CH2]C(CO)CCc1ccccc1	363.9
amino	NCC(N)CCc1ccccc1	[NH2] + [CH2]C(N)CCc1ccccc1	365.0
hydroxy	NCC(O)CCc1ccccc1	[NH2] + [CH2]C(O)CCc1ccccc1	372.0